Computed effects of one substituent (gas phase, 298.15 K, machine-learned potential, ±0.5 kcal/mol)

Bond dissociation enthalpy:

substituent,molecule,product,bond dissociation enthalpy (kcal/mol)
carbamoyl,CC1CCN(C(N)=O)C(=O)C1,C[C]1CCN(C(N)=O)C(=O)C1 + [H],96.1
acetyl,CC(=O)N1CCC(C)CC1=O,C[C]1CCN(C(C)=O)C(=O)C1 + [H],96.1
methoxycarbonyl,COC(=O)N1CCC(C)CC1=O,COC(=O)N1CC[C](C)CC1=O + [H],96.5
methylsulfonyl,CC1CCN(S(C)(=O)=O)C(=O)C1,C[C]1CCN(S(C)(=O)=O)C(=O)C1 + [H],96.7
carboxy,CC1CCN(C(=O)O)C(=O)C1,C[C]1CCN(C(=O)O)C(=O)C1 + [H],96.7
formyl,CC1CCN(C=O)C(=O)C1,C[C]1CCN(C=O)C(=O)C1 + [H],96.7
phenyl,CC1CCN(c2ccccc2)C(=O)C1,C[C]1CCN(c2ccccc2)C(=O)C1 + [H],96.8
tert-butyl,CC1CCN(C(C)(C)C)C(=O)C1,C[C]1CCN(C(C)(C)C)C(=O)C1 + [H],96.8
isopropyl,CC1CCN(C(C)C)C(=O)C1,C[C]1CCN(C(C)C)C(=O)C1 + [H],97.0
H,CC1CCNC(=O)C1,C[C]1CCNC(=O)C1 + [H],97.2
cyclopropyl,CC1CCN(C2CC2)C(=O)C1,C[C]1CCN(C2CC2)C(=O)C1 + [H],97.2
aminomethyl,CC1CCN(CN)C(=O)C1,C[C]1CCN(CN)C(=O)C1 + [H],97.3
ethyl,CCN1CCC(C)CC1=O,CCN1CC[C](C)CC1=O + [H],97.3
methyl,CC1CCN(C)C(=O)C1,C[C]1CCN(C)C(=O)C1 + [H],97.3
amino,CC1CCN(N)C(=O)C1,C[C]1CCN(N)C(=O)C1 + [H],97.4
methylthio,CSN1CCC(C)CC1=O,CSN1CC[C](C)CC1=O + [H],97.4
hydroxymethyl,CC1CCN(CO)C(=O)C1,C[C]1CCN(CO)C(=O)C1 + [H],97.4
mercapto,CC1CCN(S)C(=O)C1,C[C]1CCN(S)C(=O)C1 + [H],97.4
fluoro,CC1CCN(F)C(=O)C1,C[C]1CCN(F)C(=O)C1 + [H],97.4
benzyl,CC1CCN(Cc2ccccc2)C(=O)C1,C[C]1CCN(Cc2ccccc2)C(=O)C1 + [H],97.4
hydroxy,CC1CCN(O)C(=O)C1,C[C]1CCN(O)C(=O)C1 + [H],97.4
methoxy,CON1CCC(C)CC1=O,CON1CC[C](C)CC1=O + [H],97.4
bromo,CC1CCN(Br)C(=O)C1,C[C]1CCN(Br)C(=O)C1 + [H],97.4
dimethylamino,CC1CCN(N(C)C)C(=O)C1,C[C]1CCN(N(C)C)C(=O)C1 + [H],97.5
ethynyl,C#CN1CCC(C)CC1=O,C#CN1CC[C](C)CC1=O + [H],97.5
chloro,CC1CCN(Cl)C(=O)C1,C[C]1CCN(Cl)C(=O)C1 + [H],97.5
acetamido,CC(=O)NN1CCC(C)CC1=O,C[C]1CCN(NC(C)=O)C(=O)C1 + [H],97.5
cyano,CC1CCN(C#N)C(=O)C1,C[C]1CCN(C#N)C(=O)C1 + [H],97.6
trifluoromethyl,CC1CCN(C(F)(F)F)C(=O)C1,C[C]1CCN(C(F)(F)F)C(=O)C1 + [H],97.6
nitro,CC1CCN([N+](=O)[O-])C(=O)C1,C[C]1CCN([N+](=O)[O-])C(=O)C1 + [H],97.6
vinyl,C=CN1CCC(C)CC1=O,C=CN1CC[C](C)CC1=O + [H],97.6
acetoxy,CC(=O)ON1CCC(C)CC1=O,C[C]1CCN(OC(C)=O)C(=O)C1 + [H],97.8

substituent,molecule,product,bond dissociation enthalpy (kcal/mol)
benzyl,CC(C)(C)C(N)(O)CCc1ccccc1,CC(C)(C)[C](N)CCc1ccccc1 + [OH],92.0
dimethylamino,CN(C)CC(N)(O)C(C)(C)C,CN(C)C[C](N)C(C)(C)C + [OH],92.2
fluoromethyl,CC(C)(C)C(N)(O)CCF,CC(C)(C)[C](N)CCF + [OH],93.1
H,CC(C)(C)C(C)(N)O,C[C](N)C(C)(C)C + [OH],94.0
4-pyridyl,CC(C)(C)C(N)(O)Cc1ccncc1,CC(C)(C)[C](N)Cc1ccncc1 + [OH],94.1
dihydroxyboryl,CC(C)(C)C(N)(O)CB(O)O,CC(C)(C)[C](N)CB(O)O + [OH],94.8

Deprotonation enthalpy:

substituent,molecule,product,deprotonation enthalpy (kcal/mol)
formyl,CC(CC=O)C[N+](=O)[O-],CC([CH-]C=O)C[N+](=O)[O-],349.6
acetyl,CC(=O)CC(C)C[N+](=O)[O-],CC(=O)[CH-]C(C)C[N+](=O)[O-],352.9
carboxy,CC(CC(=O)O)C[N+](=O)[O-],CC([CH-]C(=O)O)C[N+](=O)[O-],354.6
methylsulfonyl,CC(C[N+](=O)[O-])CS(C)(=O)=O,CC([CH-]S(C)(=O)=O)C[N+](=O)[O-],354.6
cyano,CC(CC#N)C[N+](=O)[O-],CC([CH-]C#N)C[N+](=O)[O-],359.3
methoxycarbonyl,COC(=O)CC(C)C[N+](=O)[O-],COC(=O)[CH-]C(C)C[N+](=O)[O-],361.0
carbamoyl,CC(CC(N)=O)C[N+](=O)[O-],CC([CH-]C(N)=O)C[N+](=O)[O-],361.0